Acidities, computed (isolated molecules, 298.15 K, machine-learned potential, ±0.6 kcal/mol):

**COC(=O)CNC(=O)NCN(C)C**

ion formed: atom, deprotonation enthalpy (kcal/mol)
- COC(=O)C[N-]C(=O)NCN(C)C: N, 357.9
- COC(=O)[CH-]NC(=O)NCN(C)C: C, 358.2
- COC(=O)CNC(=O)[N-]CN(C)C: N, 358.2

**COC(=O)CNC(=O)NCNC(C)=O**

- COC(=O)[CH-]NC(=O)NCNC(C)=O: C, 346.9
- COC(=O)CNC(=O)[N-]CNC(C)=O: N, 348.2
- COC(=O)C[N-]C(=O)NCNC(C)=O: N, 349.7
- COC(=O)CNC(=O)NC[N-]C(C)=O: N, 351.7
- [CH2-]C(=O)NCNC(=O)NCC(=O)OC: C, 366.2

**COC(=O)CNC(=O)NCS**

- COC(=O)CNC(=O)NC[S-]: S, 339.4
- COC(=O)C[N-]C(=O)NCS: N, 348.1
- COC(=O)CNC(=O)[N-]CS: N, 350.4
- COC(=O)[CH-]NC(=O)NCS: C, 352.1

**COC(=O)CNC(=O)NCSC**

- COC(=O)C[N-]C(=O)NCSC: N, 350.4
- COC(=O)CNC(=O)[N-]CSC: N, 351.8
- COC(=O)[CH-]NC(=O)NCSC: C, 351.9

**COC(=O)CNC(=O)NC[N+](=O)[O-]**

- COC(=O)CNC(=O)N[CH-][N+](=O)[O-]: C, 342.3
- COC(=O)CNC(=O)[N-]C[N+](=O)[O-]: N, 342.7
- COC(=O)C[N-]C(=O)NC[N+](=O)[O-]: N, 344.9
- COC(=O)[CH-]NC(=O)NC[N+](=O)[O-]: C, 349.7

**COCNC(=O)NCC(C)C**

- COCNC(=O)[N-]CC(C)C: N, 354.9
- COC[N-]C(=O)NCC(C)C: N, 356.4